## Reaction enthalpies from bond strengths (computed, isolated molecules, 298.15 K, bond dissociation enthalpies in kJ/mol, from a machine-learned potential, ±2 kJ/mol)

CCCNS(=O)(=O)CC(C)C + hydrogen sulfide, S -> CC(C)S + CCCNS(C)(=O)=O; broken C-C in CCCNS(=O)(=O)CC(C)C 377.8, S-H in hydrogen sulfide, S 380.5; formed C-S in CC(C)S 308.3, C-H in CCCNS(C)(=O)=O 435.3; ΔH 758.3 - 743.6 = 14.7 kJ/mol